**Calculated bonds broken and formed (isolated molecules, 298.15 K, bond dissociation enthalpies in kcal/mol, ±0.5 kcal/mol)**

O=C(O)C1CCC1CO + [H][H] (hydrogen) -> O=CO (formic acid) + OCC1CCC1 (hydroxymethylcyclobutane); broken C-C in O=C(O)C1CCC1CO 95.3, H-H in [H][H] (hydrogen) 104.1; formed C-H in O=CO (formic acid) 98.4, C-H in OCC1CCC1 (hydroxymethylcyclobutane) 100.1; ΔH 199.4 - 198.5 = 0.9 kcal/mol